Calculated conformers (gas phase, atoms numbered as in the SMILES, hydrogens last, machine-learned potential, ±0.1 kcal/mol)

**NC(=O)Cc1cnnnc1**

conformer: shape | energy above the lowest (kcal/mol)
1: H11-N1-C2-O3 -179°; N1-C2-C4-C5 -134°; C2-C4-C5-C6 118° | 0.00
2: H11-N1-C2-O3 -2°; N1-C2-C4-C5 146°; C2-C4-C5-C6 63° | 0.02

**NC(=O)Cc1nn[nH]n1**

1: H10-N1-C2-O3 2°; N1-C2-C4-C5 39°; C2-C4-C5-N6 -57°; hydrogen bond N1-H···N6 2.14 Å | 0.00
2: H10-N1-C2-O3 -179°; N1-C2-C4-C5 34°; C2-C4-C5-N6 121°; hydrogen bond N1-H···N9 2.20 Å | 1.44